Geometry (calculated, isolated molecules, Å, at the energy minimum)

**C#C[C@]1(N)CC[C@@H](NC(=O)[C@@H]2CCCN2)C1, C12H19N3O**

35
C#C[C@]1(N)CC[C@@H](NC(=O)[C@@H]2CCCN2)C1
H -2.466 -0.804 -0.595
H -1.958 -0.851 2.991
O 0.750 0.620 -2.257
C -2.419 1.505 1.847
C -2.797 0.092 1.384
H -1.101 1.492 -1.131
N 2.536 -1.456 -2.292
H 3.584 -0.954 0.488
C -1.172 0.928 -0.205
C 3.984 -1.222 -2.264
C 4.180 -0.009 -1.360
H 3.914 0.899 -1.903
H -1.140 2.900 0.760
C -4.194 -0.244 1.681
H 0.055 -0.587 0.580
H -2.090 -1.800 1.684
H -2.272 1.549 2.925
N -0.041 0.024 -0.215
H 5.195 0.095 -0.979
H -3.239 2.177 1.596
H 2.129 -0.840 -2.989
C 3.160 -0.283 -0.258
H 4.358 -1.085 -3.276
C -2.508 0.174 -0.118
C 2.002 -1.004 -1.006
H -6.344 -0.791 2.156
H 2.821 0.616 0.255
H 4.485 -2.094 -1.836
C -1.157 1.849 1.042
H -0.257 1.652 1.620
H -3.300 0.754 -0.592
N -1.847 -0.862 1.983
C -5.336 -0.537 1.936
H 1.648 -1.853 -0.417
C 0.839 -0.050 -1.237

Rotational constants (GHz): 1.503, 0.220, 0.218

**O=C(/C=C/CCO)OCF, C6H9FO3**

19
O=C(/C=C/CCO)OCF
H -2.206 3.350 0.103
H 2.645 -1.604 0.270
C -1.876 3.262 -0.927
H 1.074 0.072 1.308
C 1.577 -1.685 0.055
H -0.130 -0.138 -1.497
O -0.362 -3.060 0.614
C -0.549 1.517 -0.118
O -1.281 2.017 -1.157
H -2.680 3.354 -1.648
H 1.457 -1.959 -0.993
C 0.909 -0.382 0.335
H 1.527 -3.722 0.748
F -0.962 4.248 -1.169
H -0.860 -2.246 0.726
H 1.105 -2.535 1.984
C 0.991 -2.793 0.926
O -0.460 2.060 0.950
C 0.083 0.243 -0.508

Rotational constants (GHz): 3.999, 0.459, 0.450

**COC(=O)[C@H](CC=O)C[S@](C)=O, C7H12O4S**

24
COC(=O)[C@H](CC=O)C[S@](C)=O
H 0.236 -2.612 -2.802
S -0.196 1.167 2.206
C -0.386 -0.367 -1.613
C 1.961 1.427 -1.019
O 2.403 0.309 -0.903
C -0.376 0.613 -0.455
H 0.819 -0.542 3.524
H -0.969 -3.513 -1.839
C -0.136 -0.019 3.549
H -0.772 -0.842 1.092
C -0.052 -0.053 0.880
H -1.491 -2.280 -3.021
C -0.728 -2.564 -2.303
C 0.520 1.794 -0.808
O -1.585 1.687 2.138
H -0.969 -0.711 3.438
O -0.677 -1.615 -1.229
O -0.201 -0.048 -2.760
H -0.231 0.542 4.475
H 2.625 2.263 -1.300
H 0.172 2.262 -1.731
H 0.474 2.568 -0.038
H -1.401 0.990 -0.379
H 0.959 -0.456 0.896

Rotational constants (GHz): 1.167, 0.525, 0.445

**COC(=O)[C@H](CC=O)C[S@@](C)=O, C7H12O4S**

24
COC(=O)[C@H](CC=O)C[S@@](C)=O
C -3.542 0.213 0.664
O 3.038 0.350 -0.978
H -3.393 0.378 1.728
H 0.405 -3.666 -1.424
O -1.150 -2.468 -1.846
C -0.076 -0.343 -0.434
C -0.079 -2.679 -1.327
S 2.028 1.416 -0.765
H 0.084 1.589 0.543
H 0.852 -2.073 0.464
O -2.300 0.338 -0.038
H -4.192 0.972 0.244
H -3.958 -0.779 0.511
H 1.661 -1.511 -0.984
H -0.343 0.014 -1.430
H 3.017 1.933 1.337
H 3.571 3.002 0.022
C 0.725 0.742 0.291
O -1.523 -1.364 1.203
H 1.191 0.352 1.199
C -1.367 -0.548 0.331
C 2.708 2.521 0.474
C 0.678 -1.658 -0.532
H 1.965 3.268 0.748

Rotational constants (GHz): 1.158, 0.506, 0.392

**CC(=O)[C@H]1CN[C@H]2C[C@H](Cc3cc4ccccc4[nH]3)CC[C@H]2C1, C20H26N2O**

49
CC(=O)[C@H]1CN[C@H]2C[C@H](Cc3cc4ccccc4[nH]3)CC[C@H]2C1
C -2.605 -2.165 -2.443
H -2.573 -1.932 1.382
H 2.792 0.648 -0.628
C -0.487 -0.184 1.295
C 4.056 3.139 0.016
C -2.645 0.648 -3.311
C 2.866 0.853 2.561
H -1.661 0.354 -0.407
H 5.002 5.066 2.650
H -2.530 0.516 1.103
C 3.512 2.088 0.751
N 2.925 0.918 0.328
C -2.422 -1.510 0.382
H 2.511 -1.823 0.686
H -1.624 0.296 -3.158
H -0.630 -0.616 2.292
H -1.855 -3.457 -0.306
C 3.491 2.081 2.163
H -4.234 -2.500 -0.195
C 0.507 -1.046 0.525
H -4.625 -1.506 -2.296
C -0.072 -2.441 0.312
H 2.678 0.512 3.565
O -4.103 1.060 -1.487
H 0.617 -3.050 -0.283
C 2.537 0.170 1.422
H -4.445 -0.779 0.116
H -2.667 1.728 -3.407
H -0.079 0.818 1.441
C 4.589 4.203 0.725
C -1.823 -0.116 0.564
C 4.035 3.171 2.853
H 5.021 5.035 0.188
H -3.016 0.190 -4.229
H -2.458 -1.949 -3.500
H -2.973 -3.200 -2.369
C -3.501 0.236 -2.142
H -0.624 -2.548 -2.204
C -3.778 -1.516 -0.329
H 0.660 -0.587 -0.458
C 4.578 4.219 2.130
H 4.031 3.194 3.934
C 1.857 -1.143 1.243
N -1.337 -1.996 -1.742
H 1.708 -1.586 2.229
H -0.164 -2.935 1.285
C -3.663 -1.252 -1.834
C -1.444 -2.434 -0.349
H 4.064 3.127 -1.066

Rotational constants (GHz): 0.528, 0.117, 0.107

**CC(=O)[C@H]1CN[C@H]2C[C@H](Cc3cc4ccccc4[nH]3)CC[C@@H]2C1, C20H26N2O**

49
CC(=O)[C@H]1CN[C@H]2C[C@H](Cc3cc4ccccc4[nH]3)CC[C@@H]2C1
H 0.134 -1.699 -6.350
H 1.202 -1.372 -0.825
H -1.616 -2.499 6.474
H 1.406 -2.132 2.517
H 2.441 0.609 -0.687
H -2.299 -1.585 -3.564
N 1.133 -1.277 2.964
C -0.327 -0.196 -4.913
H -0.461 2.292 -3.832
C 2.433 0.157 1.383
C -0.901 1.543 -3.173
H 0.194 -0.969 0.566
C -1.090 -1.760 5.886
H 0.129 1.779 0.876
H -1.761 2.003 -2.676
N -0.846 -1.121 -2.147
H -2.223 0.666 -4.635
H -1.138 -1.907 -1.578
H -0.255 -3.212 4.533
C 0.243 0.192 4.406
C 1.568 -0.022 2.586
H -0.397 -2.313 -4.770
H 1.242 2.909 -1.699
H -1.255 0.347 -0.679
H 1.208 1.964 3.404
O 0.667 0.446 -5.176
H -1.589 -1.651 -5.885
H 3.164 0.940 1.592
H 1.012 0.774 -2.626
C 1.680 0.526 0.095
C 0.677 -0.556 -0.323
H -2.782 -0.283 -2.472
C -0.406 -0.033 -1.274
C -1.933 -0.712 -3.025
H -0.397 2.957 -1.088
C 0.326 -1.177 4.073
C -1.189 -0.402 6.236
C 1.041 0.901 3.450
C -0.532 0.574 5.509
H 3.000 -0.763 1.212
H 1.636 2.627 0.603
H -0.614 1.616 5.788
C 0.476 2.310 -1.203
C 0.114 1.127 -2.112
C -0.332 -2.167 4.801
C 0.969 1.871 0.184
C -1.401 0.351 -3.981
H -1.791 -0.121 7.089
C -0.563 -1.550 -5.531

Rotational constants (GHz): 0.623, 0.109, 0.104